## Reaction enthalpies from bond strengths (calculated, isolated molecules, 298.15 K, bond dissociation enthalpies in kcal/mol, from a machine-learned potential, ±0.5 kcal/mol)

CC(=O)OCO[SiH2]CCl + C → CC[SiH2]OCOC(C)=O + Cl
Broken: C-Cl in CC(=O)OCO[SiH2]CCl 80.9, C-H in C 104.7
Formed: C-C in CC[SiH2]OCOC(C)=O 84.8, Cl-H in Cl 103.0
ΔH = 185.6 - 187.8 = -2.2 kcal/mol